Reaction enthalpies from bond strengths (calculated, isolated molecules, 298.15 K, bond dissociation enthalpies in kJ/mol, ±2 kJ/mol)

CC(C)CNC(=O)C(N)C(=O)O + water (O) → O=C(O)O + CC(C)CNC(=O)CN
Broken: C-C in CC(C)CNC(=O)C(N)C(=O)O 351.9, O-H in water (O) 496.4
Formed: C-O in O=C(O)O 465.2, C-H in CC(C)CNC(=O)CN 366.7
ΔH = 848.3 - 831.9 = 16.4 kJ/mol

COCOC(=O)NCC(C)(C)C + hydrogen ([H][H]) → CC(C)(C)CN + COCOC=O
Broken: N-C in COCOC(=O)NCC(C)(C)C 424.5, H-H in hydrogen ([H][H]) 435.4
Formed: N-H in CC(C)(C)CN 413.6, C-H in COCOC=O 407.4
ΔH = 859.9 - 821.0 = 38.9 kJ/mol